Calculated tautomeric equilibria (gas phase, 298.15 K, from a machine-learned potential, ±0.5 kcal/mol)

tautomer A	tautomer B	ΔH (A to B) (kcal/mol)	ΔG (A to B) (kcal/mol)
CSC1=CC(C=O)C=CC1=Cc1ccccc1	CSc1cc(C=O)ccc1Cc1ccccc1	-29.7	-28.9
CSc1cc(=CO)ccc1=Cc1ccccc1	CSc1cc(C=O)ccc1Cc1ccccc1	-26.1	-25.6
CSC1C=C(Cl)C=CC1=S	CSc1cc(Cl)ccc1S	-26.3	-26.3
C=C(O)c1ccc(F)cc1SC	CSc1cc(F)ccc1C(C)=O	-8.6	-9.6
CSC1=C(C(C)C)C=CC(=S)C1	CSc1cc(S)ccc1C(C)C	-21.9	-22.3